Bonds broken and formed (computed, isolated molecules, 298.15 K, bond dissociation enthalpies in kcal/mol, ±0.5 kcal/mol)

CC(=O)CC(O)[Si](C)(C)C + BrBr (bromine) → CC(=O)C(Br)C(O)[Si](C)(C)C + Br (hydrogen bromide): ΔH -9.8 kcal/mol
  broken: C-H in CC(=O)CC(O)[Si](C)(C)C 88.7, Br-Br in BrBr (bromine) 46.0
  formed: C-Br in CC(=O)C(Br)C(O)[Si](C)(C)C 57.3, H-Br in Br (hydrogen bromide) 87.2